## Calculated enthalpies of isomers (gas phase, 298.15 K, from a machine-learned potential, ±0.014 eV)

### C21H30N2O

isomer: ΔH relative to the lowest isomer listed (eV)
Cc1cc(/C=N/O)cc(CC2(C(C)(C)CC#N)CCCCCC2)c1: 0.000
Cc1cc(/C=N\O)cc(CC2(C(C)(C)CC#N)CCCCCC2)c1: 0.131

### C6H11NO3

CO[C@H]1C[C@H](C(=O)O)CN1: 0.000
CO[C@H]1C[C@@H](C(=O)O)CN1: 0.046

### C5H6O2

Cc1cocc1O: 0.000
OCc1ccco1: 0.009
OCc1ccoc1: 0.075
COc1ccoc1: 0.515

### C14H12N6O4

CC(=O)Nc1nncc(C(=O)c2ccncc2)c1C(=O)N/C=N\O: 0.000
CC(=O)Nc1nncc(C(=O)c2ccncc2)c1C(=O)N/C=N/O: 0.062

### C11H15ClF2N4S2

CCn1nnc2c1[C@]1(S)SCN(C(F)F)[C@@H]1[C@H](C)[C@H]2Cl: 0.000
CCn1nnc2c1[C@]1(S)SCN(C(F)F)[C@@H]1[C@H](C)[C@@H]2Cl: 0.060
CCn1nnc2c1[C@]1(S)SCN(C(F)F)[C@H]1[C@H](C)[C@H]2Cl: 0.224
CCn1nnc2c1[C@]1(S)SCN(C(F)F)[C@H]1[C@@H](C)[C@H]2Cl: 0.444

### C6H12OSi

C=C(C)/C=C/OC[SiH3]: 0.000
C=C(C)/C=C\OC[SiH3]: 0.117